A distorted molecule: calculated positions (Å) and forces (meV/Å, ±9); atoms in the order of the SMILES, hydrogens last

# C=CCSCc1ccc(OC)cc1

Energy above the relaxed shape: 289 meV

27
positions, forces
C 0.021 -2.219 2.516 20 -21 17
C 1.338 -2.012 2.530 -23 -2 -12
C 1.982 -0.735 2.107 53 -9 20
S 3.098 -0.963 0.696 -16 11 6
C 1.889 -1.400 -0.583 -18 -36 6
C 0.869 -0.331 -0.846 -261 175 -34
C -0.486 -0.598 -0.717 -1572 427 -49
C -1.537 0.362 -0.945 6780 1615 -733
C -1.050 1.657 -1.329 -1382 -1174 379
O -1.896 2.691 -1.585 70 177 -42
C -3.278 2.434 -1.439 36 45 -35
C 0.313 1.942 -1.464 -113 -208 67
C 1.254 0.961 -1.221 8 -8 -5
H -0.662 -1.440 2.203 -2 7 -9
H -0.402 -3.164 2.825 5 17 -2
H 2.010 -2.806 2.837 -1 -6 5
H 2.624 -0.339 2.895 -18 -5 -13
H 1.237 0.021 1.858 -17 13 -7
H 2.499 -1.592 -1.467 -6 3 -3
H 1.399 -2.334 -0.308 -2 9 0
H -0.807 -1.590 -0.424 133 -101 22
H -2.498 0.135 -0.842 -3657 -889 396
H -3.611 1.658 -2.132 14 0 3
H -3.782 3.366 -1.672 5 -18 4
H -3.519 2.136 -0.418 8 -6 14
H 0.605 2.941 -1.756 -54 -21 7
H 2.306 1.196 -1.310 12 6 1